# Enthalpies of homolysis (calculated, gas phase, 298.15 K, ±0.5 kcal/mol)

## CP(C)C=C(O)CC=O

bond	radicals formed	enthalpy of homolysis (kcal/mol)
C-P	[CH3] + C[P]C=C(O)CC=O	70.6
C-P	C[P]C + [CH]=C(O)CC=O	90.6
C-O	CP(C)C=[C]CC=O + [OH]	111.5
C-C	CP(C)C=[C]O + [CH2]C=O	95.3
C-C	[CH2]C(O)=CP(C)C + [CH]=O	70.9
C-H	[CH2]P(C)C=C(O)CC=O + [H]	97.9
C-H	CP(C)[C]=C(O)CC=O + [H]	104.9
O-H	CP(C)C=C([O])CC=O + [H]	81.7
C-H	CP(C)C=C(O)[CH]C=O + [H]	75.2
C-H	CP(C)C=C(O)C[C]=O + [H]	90.2

## N#CC12CCCNC1CCCC(O)C2

bond	radicals formed	enthalpy of homolysis (kcal/mol)
C-C	[C]#N + OC1CCCC2NCCC[C]2C1	119.4
C-O	N#CC12C[CH]CCCC1NCCC2 + [OH]	96.8
C-H	N#CC12[CH]CCNC1CCCC(O)C2 + [H]	102.9
C-H	N#CC12C[CH]CNC1CCCC(O)C2 + [H]	102.1
C-H	N#CC12CC[CH]NC1CCCC(O)C2 + [H]	95.4
N-H	N#CC12CCC[N]C1CCCC(O)C2 + [H]	97.0
C-H	N#CC12CCCN[C]1CCCC(O)C2 + [H]	91.1
C-H	N#CC12CCCNC1[CH]CCC(O)C2 + [H]	98.7
C-H	N#CC12CCCNC1C[CH]CC(O)C2 + [H]	97.0
C-H	N#CC12CCCNC1CC[CH]C(O)C2 + [H]	98.6
C-H	N#CC12CCCNC1CCC[C](O)C2 + [H]	92.4
O-H	N#CC12CCCNC1CCCC([O])C2 + [H]	108.4
C-H	N#CC12[CH]C(O)CCCC1NCCC2 + [H]	99.1

## CC(C)c1nc(-c2ccccc2)co1

bond	radicals formed	enthalpy of homolysis (kcal/mol)
C-C	[CH3] + C[CH]c1nc(-c2ccccc2)co1	76.2
C-C	C[CH]C + [c]1nc(-c2ccccc2)co1	111.4
C-C	CC(C)c1n[c]co1 + [c]1ccccc1	125.8
C-H	[CH2]C(C)c1nc(-c2ccccc2)co1 + [H]	102.7
C-H	C[C](C)c1nc(-c2ccccc2)co1 + [H]	84.3
C-H	CC(C)c1nc(-c2[c]cccc2)co1 + [H]	112.2
C-H	CC(C)c1nc(-c2c[c]ccc2)co1 + [H]	112.6
C-H	CC(C)c1nc(-c2cc[c]cc2)co1 + [H]	112.9
C-H	CC(C)c1nc(-c2ccccc2)[c]o1 + [H]	120.5

## [SiH3]OCC1CO1

bond	radicals formed	enthalpy of homolysis (kcal/mol)
O-Si	[SiH3] + [O]CC1CO1	113.1
C-O	[O][SiH3] + [CH2]C1CO1	93.7
C-C	[CH2]O[SiH3] + [CH]1CO1	93.6
Si-H	[SiH2]OCC1CO1 + [H]	93.4
C-H	[SiH3]O[CH]C1CO1 + [H]	94.4
C-H	[SiH3]OC[C]1CO1 + [H]	104.5
C-H	[SiH3]OCC1[CH]O1 + [H]	103.8

## CCOC1CC(NC)S1

bond	radicals formed	enthalpy of homolysis (kcal/mol)
C-C	[CH3] + [CH2]OC1CC(NC)S1	89.0
C-O	[CH2]C + CNC1CC([O])S1	82.7
C-O	CC[O] + CNC1C[CH]S1	84.5
C-N	CCOC1C[CH]S1 + C[NH]	83.5
C-N	CCOC1CC([NH])S1 + [CH3]	84.0
C-H	[CH2]COC1CC(NC)S1 + [H]	102.6
C-H	C[CH]OC1CC(NC)S1 + [H]	96.6
C-H	CCO[C]1CC(NC)S1 + [H]	93.1
C-H	CCOC1[CH]C(NC)S1 + [H]	101.8
C-H	CCOC1C[C](NC)S1 + [H]	94.3
N-H	CCOC1CC([N]C)S1 + [H]	96.8
C-H	[CH2]NC1CC(OCC)S1 + [H]	94.0